Bond strengths (calculated, gas phase, 298.15 K, machine-learned potential, ±0.02 eV)

**C=Cc1cc(C=C)cc(C(=O)OC)c1**

bond: radicals formed, bond dissociation enthalpy (eV)
C-C: [CH]=C + C=Cc1c[c]cc(C(=O)OC)c1, 5.034
C-H: C=Cc1[c]c(C(=O)OC)cc(C=C)c1 + [H], 4.921
C-H: C=Cc1[c]c(C=C)cc(C(=O)OC)c1 + [H], 4.880
C-H: [CH]=Cc1cc(C=C)cc(C(=O)OC)c1 + [H], 4.808
C-C: C=Cc1c[c]cc(C=C)c1 + CO[C]=O, 4.671
C-H: C=[C]c1cc(C=C)cc(C(=O)OC)c1 + [H], 4.486
C-O: C=Cc1cc([C]=O)cc(C=C)c1 + C[O], 4.362
C-H: [CH2]OC(=O)c1cc(C=C)cc(C=C)c1 + [H], 4.300
C-O: C=Cc1cc(C=C)cc(C([O])=O)c1 + [CH3], 3.795

**C=Cc1cc(C=C)cc(N(C)C)c1**

C-C: [CH]=C + C=Cc1c[c]cc(N(C)C)c1, 5.006
C-H: C=Cc1[c]c(C=C)cc(N(C)C)c1 + [H], 4.891
C-H: C=Cc1[c]c(N(C)C)cc(C=C)c1 + [H], 4.814
C-H: [CH]=Cc1cc(C=C)cc(N(C)C)c1 + [H], 4.803
C-H: C=[C]c1cc(C=C)cc(N(C)C)c1 + [H], 4.485
C-N: C=Cc1c[c]cc(C=C)c1 + C[N]C, 4.096
C-H: [CH2]N(C)c1cc(C=C)cc(C=C)c1 + [H], 3.902
C-N: C=Cc1cc(C=C)cc([N]C)c1 + [CH3], 3.028